# Proton affinities of CCNC(=O)NCOC(C)=O (calculated, gas phase, 298.15 K, ±0.5 kcal/mol)

{"ion_formed": "CCNC(=[OH+])NCOC(C)=O", "atom": "O", "proton_affinity_kcal_per_mol": 224.9}